Isomers, calculated (gas phase, 298.15 K)

C10H12N2O4S (±0.03 eV)

isomer,enthalpy above the lowest of these (eV)
CC(=O)c1cccc(S(=O)(=O)NCC(N)=O)c1,0.482
COC(=O)[C@@H](NC(C)=O)Sc1ccncc1O,0.385
CS(=O)(=O)CNC(=O)c1cccc(C(N)=O)c1,0.032
CS(=O)(=O)c1cccc(NC(=O)CC(N)=O)c1,0.000

C7H9N3O2 (±0.01 eV)

isomer,enthalpy above the lowest of these (eV)
Cc1nc(/C=C\C(=O)O)nn1C,0.057
Cc1nc(/C=C/C(=O)O)nn1C,0.000

C10H13ClN2O (±0.01 eV)

isomer,enthalpy above the lowest of these (eV)
CN(C)/C(Cc1ccc(Cl)cc1)=N\O,0.151
CN(C)/C(Cc1ccc(Cl)cc1)=N/O,0.000

C5H11FN2 (±0.016 eV)

isomer,enthalpy above the lowest of these (eV)
CN(C)C/C=N/CF,1.312
N[C@@H]1CCC[C@H](F)N1,0.000

C14H21N5O4 (±0.014 eV)

isomer,enthalpy above the lowest of these (eV)
N[C@@H](C/C=N\C1CCCCC1)[C@H](NC=O)c1cc([N+](=O)[O-])on1,0.274
N[C@@H](C/C=N\C1CCCCC1)[C@@H](NC=O)c1cc([N+](=O)[O-])on1,0.201
N[C@@H](C/C=N/C1CCCCC1)[C@@H](NC=O)c1cc([N+](=O)[O-])on1,0.006
N[C@@H](C/C=N/C1CCCCC1)[C@H](NC=O)c1cc([N+](=O)[O-])on1,0.000

C12H21N5O4S (±0.014 eV)

isomer,enthalpy above the lowest of these (eV)
CS(=O)(=O)[C@@]12CCC[C@@]1(N)C[C@H](N(O)COc1cnn[nH]1)C2,0.570
CS(=O)(=O)[C@@]12CCC[C@@]1(N)C[C@@H](N(O)COc1cnn[nH]1)C2,0.505
CS(=O)(=O)[C@@]12CCC[C@]1(N)C[C@H](N(O)COc1cnn[nH]1)C2,0.011
CS(=O)(=O)[C@@]12CCC[C@]1(N)C[C@@H](N(O)COc1cnn[nH]1)C2,0.000

C7H6N2O2S (±0.02 eV)

isomer,enthalpy above the lowest of these (eV)
O=[N+]([O-])C(=S)Cc1ccncc1,4.612
N#CNS(=O)(=O)c1ccccc1,2.003
CS(=O)(=O)c1cc(C#N)ccn1,1.925
CS(=O)(=O)c1cccc(C#N)n1,1.924
CS(=O)(=O)c1cncc(C#N)c1,1.922
O=C1NC(=O)[C@@H](c2cccs2)N1,0.000

C14H13N7 (±0.013 eV)

isomer,enthalpy above the lowest of these (eV)
CC(C)c1nncnc1/N=C\c1ccnc2nccnc12,0.152
CC(C)c1nncnc1/N=C/c1ccnc2nccnc12,0.000